Reaction enthalpies from bond strengths, calculated (isolated molecules, 298.15 K, bond dissociation enthalpies in kJ/mol, ±2 kJ/mol)

CS(=O)(=O)C=CC=CC=O + OO → O=CC=CC=CO + CS(=O)(=O)O
Broken: C-S in CS(=O)(=O)C=CC=CC=O 336.4, O-O in OO 209.5
Formed: C-O in O=CC=CC=CO 466.2, S-O in CS(=O)(=O)O 378.3
ΔH = 545.9 - 844.5 = -298.6 kJ/mol

CC(=O)Oc1ccc2nc(Br)[nH]c2c1 + O → CC(=O)O + Oc1ccc2nc(Br)[nH]c2c1
Broken: C-O in CC(=O)Oc1ccc2nc(Br)[nH]c2c1 307.5, O-H in O 496.4
Formed: C-O in CC(=O)O 457.5, O-H in Oc1ccc2nc(Br)[nH]c2c1 354.1
ΔH = 803.9 - 811.6 = -7.7 kJ/mol

C=CCOC=CC1CC1 + Br → C=CCOC=CBr + C1CC1
Broken: C-C in C=CCOC=CC1CC1 462.7, Br-H in Br 364.7
Formed: C-Br in C=CCOC=CBr 333.1, C-H in C1CC1 454.7
ΔH = 827.4 - 787.8 = 39.6 kJ/mol

CC(=O)NCC(O)C(O)OC(C)=O + [H][H] → CC=O + CC(=O)OC(O)C(O)CN
Broken: C-N in CC(=O)NCC(O)C(O)OC(C)=O 416.2, H-H in [H][H] 435.4
Formed: C-H in CC=O 372.9, N-H in CC(=O)OC(O)C(O)CN 420.1
ΔH = 851.6 - 793.0 = 58.6 kJ/mol

CC(C)CC(N)CCO + F → NC(CF)CCO + CCC
Broken: C-C in CC(C)CC(N)CCO 363.9, F-H in F 570.3
Formed: C-F in NC(CF)CCO 476.0, C-H in CCC 411.8
ΔH = 934.2 - 887.8 = 46.4 kJ/mol

NC(=O)NCCl + Br → ClCBr + NC(N)=O
Broken: C-N in NC(=O)NCCl 381.6, Br-H in Br 364.7
Formed: C-Br in ClCBr 270.5, N-H in NC(N)=O 454.2
ΔH = 746.3 - 724.7 = 21.6 kJ/mol